Reaction thermochemistry, computed (gas phase, 298.15 K, ±5 kJ/mol)

reaction: type, ΔH (kJ/mol), Gibbs energy of reaction (kJ/mol)
O=C(Nc1ccccn1)c1cccc(OC(=O)c2ccccn2)c1 + O = Nc1ccccn1 + O=C(O)c1cccc(OC(=O)c2ccccn2)c1: hydrolysis of the C(=O)-N bond, 6, -3
O=C(Nc1ccccn1)c1cccc(OC(=O)c2ccccn2)c1 + C = Cc1cccc(OC(=O)c2ccccn2)c1 + O=CNc1ccccn1: exchange of groups with methane, 34, 18